## Isomers, computed (gas phase, 298.15 K)

### C7H11NO3 (±0.009 eV)

| isomer | relative enthalpy (eV) |
| --- | --- |
| CC(=O)O[C@@H]1CC[C@H]1C(N)=O | 0.000 |
| CC(=O)O[C@@H]1CC[C@@H]1C(N)=O | 0.036 |

### C13H22S (±0.03 eV)

| isomer | relative enthalpy (eV) |
| --- | --- |
| C1CC[C@@]23CCCS[C@@H]2CCC[C@@H]3C1 | 0.000 |
| C1C[C@@H]2CCSCC[C@H]3CCCC23C1 | 0.728 |
| C1CC[C@@]23CC[C@H]2CCSCC[C@H]3C1 | 1.182 |
| C1CC[C@@H]2C[C@H]3CCCC[C@@]23CSC1 | 1.203 |

### C8H7F3O2 (±0.02 eV)

| isomer | relative enthalpy (eV) |
| --- | --- |
| Oc1cccc(COC(F)(F)F)c1 | 0.000 |
| OCc1ccccc1OC(F)(F)F | 0.218 |
| OCOc1cccc(C(F)(F)F)c1 | 0.249 |
| Oc1cccc(OCC(F)(F)F)c1 | 0.339 |
| Oc1ccc(F)cc1OCC(F)F | 0.865 |
| CC#C[C@@H]1COC(=O)[C@H]1C(F)(F)F | 1.326 |
| C#CC[C@@H]1COC(=O)[C@H]1C(F)(F)F | 1.406 |
| CC#CCOC(=O)/C=C/C(F)(F)F | 2.032 |
| CC#CCC(=O)/C=C/OC(F)(F)F | 2.280 |
| COOc1ccc(C(F)(F)F)cc1 | 2.873 |
| C#C/C=C/O[C@@H](C=C)OC(F)(F)F | 3.226 |
| C#C[C@@H](C=C)O/C=C/OC(F)(F)F | 3.759 |

### C12H14O3 (±0.011 eV)

| isomer | relative enthalpy (eV) |
| --- | --- |
| CC(=O)O[C@@H]1C[C@@H](c2ccccc2)CO1 | 0.000 |
| CC(=O)O[C@@H]1C[C@H](c2ccccc2)CO1 | 0.006 |

### C16H15ClN2O (±0.013 eV)

| isomer | relative enthalpy (eV) |
| --- | --- |
| NCc1ccc(/C=C/c2ccccc2)c(/C=N/O)c1Cl | 0.000 |
| NCc1ccc(/C=C/c2ccccc2)c(/C=N\O)c1Cl | 0.011 |
| NCc1ccc(/C=C\c2ccccc2)c(/C=N/O)c1Cl | 0.072 |
| NCc1ccc(/C=C\c2ccccc2)c(/C=N\O)c1Cl | 0.098 |

### C7H11NO3 (±0.009 eV)

| isomer | relative enthalpy (eV) |
| --- | --- |
| CO/C(C[C@@H]1CO1)=N/CC=O | 0.000 |
| CO/C(C[C@@H]1CO1)=N\CC=O | 0.149 |

### C13H24N2O2S (±0.012 eV)

| isomer | relative enthalpy (eV) |
| --- | --- |
| CCO[C@@H]1CC[C@@H]2CCS[C@@H]3CNCN[C@@]23OC1 | 0.000 |
| CCO[C@@H]1CC[C@@H]2CCS[C@@H]3CNCN[C@]23OC1 | 0.084 |
| CCO[C@@H]1CC[C@@H]2CCS[C@H]3CNCN[C@]23OC1 | 0.275 |
| CCO[C@@H]1CC[C@H]2CCS[C@@H]3CNCN[C@@]23OC1 | 0.284 |

### C7H16N4 (±0.009 eV)

| isomer | relative enthalpy (eV) |
| --- | --- |
| NN[C@@H]1NCC[C@H]2NCC[C@@H]12 | 0.000 |
| NN[C@@H]1NCC[C@@H]2NCC[C@H]12 | 0.068 |
| NN[C@@H]1NCC[C@@H]2NCC[C@@H]12 | 0.099 |
| NN[C@@H]1NCC[C@H]2NCC[C@H]12 | 0.183 |